**Reaction thermochemistry, computed (gas phase, 298.15 K, machine-learned potential, ±0.6 kcal/mol)**

reaction: ΔH (kcal/mol) | ΔG (kcal/mol)
O=C(O)c1ccnnc1 = c1ccnnc1 + O=C=O: -6.4 | -16.5
O=C(O)c1ccnnc1 + ClCl = O=C(O)c1cnncc1Cl + Cl: -24.1 | -23.4
O=C(O)c1ccnnc1 + O[N+](=O)[O-] = O=C(O)c1cnnc([N+](=O)[O-])c1 + O: -24.0 | -22.6
O=C(O)c1ccnnc1 + CN = CNC(=O)c1ccnnc1 + O: -7.1 | -6.5
O=C(O)c1ccnnc1 + CO = COC(=O)c1ccnnc1 + O: -5.5 | -4.3
O=C(O)c1ccnnc1 + O[N+](=O)[O-] = O=C(O)c1cnncc1[N+](=O)[O-] + O: -18.9 | -17.4
O=C(O)c1ccnnc1 + ClCl = O=C(O)c1cnnc(Cl)c1 + Cl: -28.4 | -27.8
O=C(O)c1ccnnc1 + C = Cc1ccnnc1 + O=CO: 6.3 | 3.7